**Conformers of C1CC[C@]23SCCC[C@H]2C[C@H]3C1 (computed, isolated molecules, atoms numbered as in the SMILES, hydrogens last, machine-learned potential, ±0.1 kcal/mol)**

conformer: shape; relative energy (kcal/mol)
1: differs in other angles; 0.00
2: differs in other angles; 1.75
3: differs in other angles; 3.89